Conformers (calculated, gas phase, atoms numbered as in the SMILES, hydrogens last, ±0.4 kJ/mol)

C#C[C@H]1c2ncsc2C[C@H]1NC(=O)[C@H]1CCCNC[C@H]1OCC:

{"conformer": "1", "shape": "C9-C10-N11-C12 -67°; C10-N11-C12-O13 -6°; N11-C12-C14-C15 -166°; C19-C20-O21-C22 -63°; C20-O21-C22-C23 -171°; hydrogen bond N11-H···O21 2.04 Å", "energy_above_the_lowest_kj_per_mol": 0.0}
{"conformer": "2", "shape": "C9-C10-N11-C12 -72°; C10-N11-C12-O13 -4°; N11-C12-C14-C15 -78°; C19-C20-O21-C22 -78°; C20-O21-C22-C23 171°; hydrogen bond N11-H···O21 2.25 Å", "energy_above_the_lowest_kj_per_mol": 3.4}
{"conformer": "3", "shape": "C9-C10-N11-C12 -150°; C10-N11-C12-O13 10°; N11-C12-C14-C15 13°; C19-C20-O21-C22 -160°; C20-O21-C22-C23 -180°", "energy_above_the_lowest_kj_per_mol": 7.8}
{"conformer": "4", "shape": "C9-C10-N11-C12 -148°; C10-N11-C12-O13 1°; N11-C12-C14-C15 -74°; C19-C20-O21-C22 81°; C20-O21-C22-C23 -166°; hydrogen bond N11-H···N18 1.89 Å", "energy_above_the_lowest_kj_per_mol": 8.4}
{"conformer": "5", "shape": "C9-C10-N11-C12 -74°; C10-N11-C12-O13 2°; N11-C12-C14-C15 -167°; C19-C20-O21-C22 -121°; C20-O21-C22-C23 -73°; hydrogen bond N11-H···O21 1.92 Å", "energy_above_the_lowest_kj_per_mol": 10.3}

C#C[C@H]1c2ncsc2C[C@H]1NC(=O)[C@@H]1CCCNC[C@H]1OCC:

{"conformer": "1", "shape": "C9-C10-N11-C12 -150°; C10-N11-C12-O13 10°; N11-C12-C14-C15 -174°; C19-C20-O21-C22 -84°; C20-O21-C22-C23 -180°; hydrogen bond N11-H···O21 1.95 Å", "energy_above_the_lowest_kj_per_mol": 0.0}
{"conformer": "2", "shape": "C9-C10-N11-C12 -78°; C10-N11-C12-O13 -1°; N11-C12-C14-C15 -174°; C19-C20-O21-C22 -83°; C20-O21-C22-C23 163°; hydrogen bond N11-H···O21 2.19 Å", "energy_above_the_lowest_kj_per_mol": 1.0}
{"conformer": "3", "shape": "C9-C10-N11-C12 -127°; C10-N11-C12-O13 10°; N11-C12-C14-C15 -120°; C19-C20-O21-C22 -94°; C20-O21-C22-C23 178°", "energy_above_the_lowest_kj_per_mol": 2.9}
{"conformer": "4", "shape": "C9-C10-N11-C12 -170°; C10-N11-C12-O13 6°; N11-C12-C14-C15 -172°; C19-C20-O21-C22 -71°; C20-O21-C22-C23 -157°; hydrogen bond N11-H···O21 1.96 Å", "energy_above_the_lowest_kj_per_mol": 4.2}
{"conformer": "5", "shape": "C9-C10-N11-C12 -76°; C10-N11-C12-O13 -2°; N11-C12-C14-C15 -97°; C19-C20-O21-C22 -85°; C20-O21-C22-C23 178°", "energy_above_the_lowest_kj_per_mol": 6.0}

C(#Cn1ncnn1)c1nncnc1O[C@H]1CC[C@@H]2CC[C@@H]2C1:

{"conformer": "1", "shape": "N12-C13-O14-C15 -3°; C13-O14-C15-C16 159°; O14 on C15 axial; C19 on C18 axial; C20 on C21 axial", "energy_above_the_lowest_kj_per_mol": 0.0}
{"conformer": "2", "shape": "N12-C13-O14-C15 -3°; C13-O14-C15-C16 161°; O14 on C15 axial; C19 on C18 axial; C20 on C21 axial", "energy_above_the_lowest_kj_per_mol": 0.0}
{"conformer": "3", "shape": "N12-C13-O14-C15 -2°; C13-O14-C15-C16 158°", "energy_above_the_lowest_kj_per_mol": 10.0}
{"conformer": "4", "shape": "N12-C13-O14-C15 0°; C13-O14-C15-C16 80°", "energy_above_the_lowest_kj_per_mol": 11.8}
{"conformer": "5", "shape": "N12-C13-O14-C15 -2°; C13-O14-C15-C16 160°", "energy_above_the_lowest_kj_per_mol": 12.3}

O=S(=O)(Nc1cnco1)c1cccc2ncsc12:

{"conformer": "1", "shape": "O1-S2-N4-C5 -59°; S2-N4-C5-C6 74°; O1-S2-C10-C11 18°", "energy_above_the_lowest_kj_per_mol": 0.0}
{"conformer": "2", "shape": "O1-S2-N4-C5 -171°; S2-N4-C5-C6 -71°; O1-S2-C10-C11 -154°", "energy_above_the_lowest_kj_per_mol": 0.1}
{"conformer": "3", "shape": "O1-S2-N4-C5 -32°; S2-N4-C5-C6 -92°; O1-S2-C10-C11 -160°", "energy_above_the_lowest_kj_per_mol": 5.6}

CCOc1ccccc1CN[C@H]1c2cnnnc2[C@@H]1SC:

{"conformer": "1", "shape": "C1-C2-O3-C4 -178°; C2-O3-C4-C5 -2°; C8-C9-C10-N11 117°; C9-C10-N11-C12 -60°; C10-N11-C12-C13 80°", "energy_above_the_lowest_kj_per_mol": 0.0}
{"conformer": "2", "shape": "C1-C2-O3-C4 179°; C2-O3-C4-C5 0°; C8-C9-C10-N11 -110°; C9-C10-N11-C12 -163°; C10-N11-C12-C13 70°", "energy_above_the_lowest_kj_per_mol": 10.1}
{"conformer": "3", "shape": "C1-C2-O3-C4 -179°; C2-O3-C4-C5 -2°; C8-C9-C10-N11 -115°; C9-C10-N11-C12 53°; C10-N11-C12-C13 72°", "energy_above_the_lowest_kj_per_mol": 12.4}
{"conformer": "4", "shape": "C1-C2-O3-C4 -179°; C2-O3-C4-C5 -1°; C8-C9-C10-N11 -115°; C9-C10-N11-C12 52°; C10-N11-C12-C13 73°", "energy_above_the_lowest_kj_per_mol": 12.6}
{"conformer": "5", "shape": "C1-C2-O3-C4 180°; C2-O3-C4-C5 -1°; C8-C9-C10-N11 -110°; C9-C10-N11-C12 -162°; C10-N11-C12-C13 69°", "energy_above_the_lowest_kj_per_mol": 13.4}

CC(=O)[C@H]1C=C(CC(=O)O)C1:

{"conformer": "1", "shape": "C1-C2-C4-C5 -65°; C5-C6-C7-C8 114°; C6-C7-C8-O9 -5°; C7-C8-O10-H19 179°", "energy_above_the_lowest_kj_per_mol": 0.0}
{"conformer": "2", "shape": "C1-C2-C4-C5 80°; C5-C6-C7-C8 -118°; C6-C7-C8-O9 3°; C7-C8-O10-H19 -180°", "energy_above_the_lowest_kj_per_mol": 1.5}
{"conformer": "3", "shape": "C1-C2-C4-C5 80°; C5-C6-C7-C8 116°; C6-C7-C8-O9 -113°; C7-C8-O10-H19 -178°", "energy_above_the_lowest_kj_per_mol": 4.4}
{"conformer": "4", "shape": "C1-C2-C4-C5 72°; C5-C6-C7-C8 114°; C6-C7-C8-O9 -118°; C7-C8-O10-H19 -179°", "energy_above_the_lowest_kj_per_mol": 4.5}